# Calculated conformers (gas phase, atoms numbered as in the SMILES, hydrogens last, from a machine-learned potential, ±0.1 kcal/mol)

## C[S@](=O)C[P@@H][SiH3]

conformer,shape,relative energy (kcal/mol)
1,C1-S2-C4-P5 71°; S2-C4-P5-Si6 70°,0.00
2,C1-S2-C4-P5 173°; S2-C4-P5-Si6 -38°,0.40
3,C1-S2-C4-P5 -71°; S2-C4-P5-Si6 -174°,1.95
4,C1-S2-C4-P5 174°; S2-C4-P5-Si6 -169°,2.33
5,C1-S2-C4-P5 -80°; S2-C4-P5-Si6 -70°,2.34

## C[S@](=O)C[P@H]c1ccc(F)cc1

conformer,shape,relative energy (kcal/mol)
1,C1-S2-C4-P5 165°; S2-C4-P5-C6 48°; C4-P5-C6-C7 -84°,0.00
2,C1-S2-C4-P5 68°; S2-C4-P5-C6 99°; C4-P5-C6-C7 120°,1.12
3,C1-S2-C4-P5 -94°; S2-C4-P5-C6 52°; C4-P5-C6-C7 -90°,1.69
4,C1-S2-C4-P5 71°; S2-C4-P5-C6 170°; C4-P5-C6-C7 -71°,2.01
5,C1-S2-C4-P5 -75°; S2-C4-P5-C6 -84°; C4-P5-C6-C7 -79°,2.55

## C[S@](=O)[P@@H]CBr

conformer,shape,relative energy (kcal/mol)
1,C1-S2-P4-C5 88°; S2-P4-C5-Br6 -98°,0.00
2,C1-S2-P4-C5 82°; S2-P4-C5-Br6 154°,1.04
3,C1-S2-P4-C5 169°; S2-P4-C5-Br6 61°,2.23
4,C1-S2-P4-C5 176°; S2-P4-C5-Br6 171°,2.86
5,C1-S2-P4-C5 -44°; S2-P4-C5-Br6 -63°,6.35